**Electron affinities of radicals, calculated (gas phase, 298.15 K, ±0.4 kcal/mol)**

radical	anion	electron affinity (kcal/mol)
C=CCC([NH])=NC	C=CCC([NH-])=NC	49.2